Computed conformers of S[C@@H]1CCC[C@H]2OCCC[C@@]12Cl (isolated molecules, atoms numbered as in the SMILES, hydrogens last, from a machine-learned potential, ±0.4 kJ/mol):

conformer,shape,relative energy (kJ/mol)
1,H13-S1-C2-C3 66°; S1 on C2 equatorial; O7 on C6 axial; C10 on C11 equatorial; Cl12 on C11 axial; C5 on C6 equatorial; Cl12 on C11 equatorial; C2 on C11 axial,0.0
2,H13-S1-C2-C3 -79°; S1 on C2 equatorial; O7 on C6 axial; C10 on C11 equatorial; Cl12 on C11 axial; C5 on C6 equatorial; Cl12 on C11 equatorial; C2 on C11 axial,7.0
3,H13-S1-C2-C3 -176°; S1 on C2 axial; O7 on C6 equatorial; C10 on C11 axial; Cl12 on C11 equatorial; C5 on C6 axial; Cl12 on C11 axial; C2 on C11 equatorial,25.6
4,H13-S1-C2-C3 -169°,31.1